**Geometry and vibrations (computed, gas phase, Å, at the energy minimum)**

**CN(C)[C@H]1COC(=O)[C@@H]1c1ccc(N)cc1, C12H16N2O2**

32
C12H16N2O2
C -0.987 2.111 2.806
N -1.128 1.562 1.465
C -0.206 2.246 0.570
C -0.890 0.130 1.482
C -1.883 -0.590 2.396
O -2.017 -1.916 1.873
C -1.643 -1.948 0.571
O -1.720 -2.938 -0.091
C -1.141 -0.570 0.144
C -0.000 -0.666 -0.829
C 1.224 -1.216 -0.453
C 2.274 -1.314 -1.353
C 2.125 -0.869 -2.668
N 3.200 -0.912 -3.559
C 0.899 -0.329 -3.055
C -0.145 -0.235 -2.144
H -1.718 1.673 3.481
H -1.163 3.184 2.772
H 0.019 1.940 3.220
H 0.845 2.078 0.848
H -0.343 1.907 -0.453
H -0.407 3.315 0.610
H 0.137 -0.095 1.817
H -2.852 -0.090 2.360
H -1.552 -0.681 3.426
H -1.991 -0.073 -0.335
H 1.364 -1.589 0.554
H 3.216 -1.744 -1.038
H 2.930 -0.946 -4.528
H 3.880 -1.623 -3.348
H 0.763 0.018 -4.071
H -1.091 0.181 -2.467

Vibrational wavenumbers, cm⁻¹: 37, 42, 53, 86, 126, 158, 193, 197, 250, 260, 277, 284, 314, 356, 366, 384, 415, 440, 461, 512, 523, 575, 588, 638, 650, 656, 710, 740, 820, 827, 838, 870, 888, 927, 946, 962, 968, 1034, 1067, 1071, 1084, 1093, 1096, 1120, 1136, 1147, 1176, 1184, 1202, 1218, 1231, 1259, 1260, 1295, 1308, 1314, 1346, 1356, 1359, 1380, 1418, 1446, 1474, 1478, 1496, 1500, 1511, 1518, 1531, 1562, 1635, 1658, 1677, 1851, 2926, 2945, 2954, 3036, 3054, 3087, 3093, 3131, 3138, 3150, 3166, 3167, 3182, 3184, 3565, 3667
Zero-point energy: 169.1 kcal/mol
Entropy at 298.15 K (vibrations below 60 cm^-1 counted as 60): 509.0 J/(mol K)
Rotational constants (GHz): 0.861, 0.353, 0.283

**COC(=O)[C@H]1C(=O)OC[C@@H]1CC(=O)O, C8H10O6**

24
C8H10O6
C 2.937 2.031 1.735
O 1.952 1.854 0.708
C 1.450 0.623 0.631
O 1.711 -0.272 1.392
C 0.512 0.493 -0.542
C 1.272 0.196 -1.836
O 2.345 0.600 -2.167
O 0.523 -0.630 -2.596
C -0.713 -0.953 -1.934
C -0.468 -0.665 -0.455
C -1.709 -0.346 0.353
C -2.682 -1.491 0.408
O -2.587 -2.521 -0.208
O -3.707 -1.229 1.239
H 2.495 1.862 2.713
H 3.277 3.055 1.636
H 3.758 1.335 1.585
H -0.000 1.446 -0.696
H -1.501 -0.316 -2.343
H -0.942 -1.991 -2.142
H 0.049 -1.515 -0.008
H -1.445 -0.083 1.378
H -2.238 0.517 -0.061
H -4.288 -2.000 1.209

Vibrational wavenumbers, cm⁻¹: 35, 37, 52, 73, 88, 130, 150, 175, 189, 207, 238, 320, 335, 395, 434, 520, 532, 567, 623, 660, 692, 697, 708, 791, 885, 889, 927, 950, 965, 1044, 1069, 1096, 1129, 1137, 1181, 1184, 1186, 1204, 1222, 1229, 1253, 1281, 1302, 1331, 1375, 1398, 1415, 1448, 1465, 1482, 1498, 1506, 1532, 1796, 1816, 1853, 3042, 3043, 3056, 3070, 3085, 3098, 3155, 3176, 3188, 3769
Zero-point energy: 116.3 kcal/mol
Entropy at 298.15 K (vibrations below 60 cm^-1 counted as 60): 496.2 J/(mol K)
Rotational constants (GHz): 1.050, 0.433, 0.331

**COC(=O)[C@H]1C(=O)OC[C@@H]1F, C6H7FO4**

18
C6H7FO4
C -0.958 2.568 -1.510
O -0.483 1.212 -1.518
C -0.467 0.626 -0.326
O -0.861 1.130 0.697
C 0.134 -0.757 -0.396
C 1.638 -0.646 -0.116
O 2.484 -0.260 -0.861
O 1.886 -1.050 1.148
C 0.671 -1.404 1.825
C -0.360 -1.635 0.737
F -0.305 -2.956 0.322
H -0.312 3.182 -0.890
H -1.973 2.606 -1.125
H -0.923 2.890 -2.543
H -0.023 -1.198 -1.375
H 0.373 -0.581 2.471
H 0.853 -2.306 2.401
H -1.374 -1.420 1.060

Vibrational wavenumbers, cm⁻¹: 39, 74, 100, 148, 150, 179, 210, 283, 332, 376, 438, 508, 622, 686, 724, 773, 817, 881, 923, 959, 998, 1030, 1057, 1116, 1122, 1186, 1189, 1203, 1229, 1239, 1279, 1340, 1353, 1385, 1418, 1481, 1498, 1506, 1507, 1782, 1858, 3073, 3092, 3134, 3147, 3159, 3163, 3193
Zero-point energy: 84.3 kcal/mol
Entropy at 298.15 K (vibrations below 60 cm^-1 counted as 60): 421.9 J/(mol K)
Rotational constants (GHz): 1.796, 0.827, 0.717

**COC(=O)[C@H]1C(=O)OC[C@@H]1[SiH3], C6H10O4Si**

21
C6H10O4Si
C 1.185 2.887 -1.640
O 1.116 1.484 -1.346
C 0.366 1.181 -0.288
O -0.279 1.976 0.345
C 0.444 -0.292 0.032
C 1.571 -0.548 1.039
O 2.644 -0.028 1.080
O 1.169 -1.489 1.920
C -0.157 -1.948 1.602
C -0.785 -0.848 0.747
Si -2.164 -1.416 -0.390
H 1.599 3.421 -0.790
H 0.194 3.273 -1.862
H 1.836 2.970 -2.502
H 0.703 -0.844 -0.874
H -0.063 -2.895 1.067
H -0.679 -2.115 2.539
H -1.157 -0.057 1.403
H -1.622 -2.458 -1.287
H -3.276 -1.980 0.399
H -2.644 -0.277 -1.193

Vibrational wavenumbers, cm⁻¹: 41, 57, 87, 115, 140, 147, 157, 193, 219, 284, 332, 377, 445, 504, 580, 647, 668, 702, 708, 787, 841, 917, 937, 945, 962, 963, 976, 1038, 1060, 1076, 1127, 1171, 1186, 1197, 1216, 1244, 1249, 1293, 1315, 1394, 1406, 1481, 1498, 1506, 1530, 1797, 1849, 2246, 2260, 2269, 3044, 3054, 3065, 3071, 3140, 3156, 3188
Zero-point energy: 98.4 kcal/mol
Entropy at 298.15 K (vibrations below 60 cm^-1 counted as 60): 456.5 J/(mol K)
Rotational constants (GHz): 1.217, 0.792, 0.538